# Enthalpies of isomers, computed (gas phase, 298.15 K)

## C8H8F3NOS (±1 kJ/mol)

| isomer | ΔH relative to the lowest isomer listed (kJ/mol) |
| --- | --- |
| C=C[C@H](OC(F)(F)F)S/C=C\CC#N | 1 |
| C=C[C@H](OC(F)(F)F)S/C=C/CC#N | 0 |

## C20H24N2O (±1.4 kJ/mol)

| isomer | ΔH relative to the lowest isomer listed (kJ/mol) |
| --- | --- |
| O=C(Nc1cccc2ccccc12)[C@H]1CC[C@H]2CNCC[C@@H]2C1 | 25 |
| O=C(Nc1cccc2ccccc12)[C@H]1CC[C@H]2CNCC[C@H]2C1 | 11 |
| O=C(Nc1cccc2ccccc12)[C@H]1CC[C@@H]2CNCC[C@@H]2C1 | 9 |
| O=C(Nc1cccc2ccccc12)[C@H]1CC[C@@H]2CNCC[C@H]2C1 | 0 |

## C12H13BrO (±1 kJ/mol)

| isomer | ΔH relative to the lowest isomer listed (kJ/mol) |
| --- | --- |
| O=C1CC[C@H](c2ccccc2)C[C@@H]1Br | 7 |
| O=C1CC[C@H](c2ccccc2)C[C@H]1Br | 0 |

## C6H13NO3S (±0.9 kJ/mol)

| isomer | ΔH relative to the lowest isomer listed (kJ/mol) |
| --- | --- |
| CC(=O)OC[C@H](CN)[S@@](C)=O | 1 |
| CC(=O)OC[C@H](CN)[S@](C)=O | 0 |

## C9H14NO2P (±1 kJ/mol)

| isomer | ΔH relative to the lowest isomer listed (kJ/mol) |
| --- | --- |
| C=C(C)[C@H]1C(=O)NC(=O)[C@H]1P(C)C | 8 |
| C=C(C)[C@H]1C(=O)NC(=O)[C@@H]1P(C)C | 0 |

## C12H14O3S (±1.1 kJ/mol)

| isomer | ΔH relative to the lowest isomer listed (kJ/mol) |
| --- | --- |
| COc1ccc(COC(=O)/C=C\SC)cc1 | 0 |
| COc1ccc(COC(=O)/C=C/SC)cc1 | 0 |

## C14H22N4O2S2 (±1.3 kJ/mol)

| isomer | ΔH relative to the lowest isomer listed (kJ/mol) |
| --- | --- |
| CC(C)(C)[C@]12NCS[C@@H]1CCC[C@@H](NC(=O)c1csnn1)O2 | 60 |
| CC(C)(C)[C@]12NCS[C@@H]1CCC[C@H](NC(=O)c1csnn1)O2 | 59 |
| CC(C)(C)[C@]12NCS[C@H]1CCC[C@@H](NC(=O)c1csnn1)O2 | 28 |
| CC(C)(C)[C@]12NCS[C@H]1CCC[C@H](NC(=O)c1csnn1)O2 | 0 |

## C9H9N3O (±2 kJ/mol)

| isomer | ΔH relative to the lowest isomer listed (kJ/mol) |
| --- | --- |
| C#C[C@H](CC=C)Oc1nccnn1 | 482 |
| c1ccc(CCc2nnno2)cc1 | 285 |
| COc1ccc2nc(C)nnc2c1 | 218 |
| c1ccc(CNc2ncon2)cc1 | 217 |
| OCCc1cccc2nncnc12 | 214 |
| O[C@H](c1ccccc1)n1nccn1 | 203 |
| CCOc1nnc2ccccc2n1 | 199 |
| CCOc1cncc2cncnc12 | 162 |
| Cc1cc2nc(CO)cnc2cn1 | 116 |
| CC(=O)Nc1cccc2[nH]ncc12 | 84 |
| CC(=O)Nc1cccc2[nH]cnc12 | 8 |
| NC(=O)c1[nH]c2ccccc2c1N | 0 |